Calculated conformers (isolated molecules, atoms numbered as in the SMILES, hydrogens last, machine-learned potential, ±0.4 kJ/mol):

CS[C@H](F)c1c(C)nc(CNO)nc1C=O

{"conformer": "1", "shape": "C1-S2-C3-F4 -73°; S2-C3-C5-C6 82°; N8-C9-C10-N11 -42°; C9-C10-N11-O12 -58°; C10-N11-O12-H27 -124°", "energy_above_the_lowest_kj_per_mol": 0.00}
{"conformer": "2", "shape": "C1-S2-C3-F4 -74°; S2-C3-C5-C6 81°; N8-C9-C10-N11 -2°; C9-C10-N11-O12 62°; C10-N11-O12-H27 -65°; hydrogen bond O12-H···N8 2.06 Å", "energy_above_the_lowest_kj_per_mol": 4.68}
{"conformer": "3", "shape": "C1-S2-C3-F4 -74°; S2-C3-C5-C6 82°; N8-C9-C10-N11 -145°; C9-C10-N11-O12 -163°; C10-N11-O12-H27 -124°", "energy_above_the_lowest_kj_per_mol": 5.42}
{"conformer": "4", "shape": "C1-S2-C3-F4 -75°; S2-C3-C5-C6 82°; N8-C9-C10-N11 -176°; C9-C10-N11-O12 -63°; C10-N11-O12-H27 64°; hydrogen bond O12-H···N13 2.08 Å", "energy_above_the_lowest_kj_per_mol": 6.19}
{"conformer": "5", "shape": "C1-S2-C3-F4 -171°; S2-C3-C5-C6 72°; N8-C9-C10-N11 -144°; C9-C10-N11-O12 58°; C10-N11-O12-H27 124°", "energy_above_the_lowest_kj_per_mol": 11.75}

CS[C@H](N(C)C)N(C)c1nc2c(c3snnc13)C[C@H](C)CN2

{"conformer": "1", "shape": "C1-S2-C3-N4 180°; S2-C3-N4-C5 -179°; S2-C3-N7-C8 60°; C3-N7-C9-N10 -12°", "energy_above_the_lowest_kj_per_mol": 0.00}
{"conformer": "2", "shape": "C1-S2-C3-N4 41°; S2-C3-N4-C5 62°; S2-C3-N7-C8 61°; C3-N7-C9-N10 150°", "energy_above_the_lowest_kj_per_mol": 4.50}
{"conformer": "3", "shape": "C1-S2-C3-N4 -62°; S2-C3-N4-C5 165°; S2-C3-N7-C8 47°; C3-N7-C9-N10 2°", "energy_above_the_lowest_kj_per_mol": 4.97}
{"conformer": "4", "shape": "C1-S2-C3-N4 42°; S2-C3-N4-C5 61°; S2-C3-N7-C8 62°; C3-N7-C9-N10 -17°", "energy_above_the_lowest_kj_per_mol": 7.61}

CS[C@H](N(C)C)N(C)c1nc2c(c3snnc13)C[C@@H](C)CN2

{"conformer": "1", "shape": "C1-S2-C3-N4 -177°; S2-C3-N4-C5 180°; S2-C3-N7-C8 67°; C3-N7-C9-N10 -158°", "energy_above_the_lowest_kj_per_mol": 0.00}
{"conformer": "2", "shape": "C1-S2-C3-N4 -62°; S2-C3-N4-C5 -66°; S2-C3-N7-C8 52°; C3-N7-C9-N10 -171°", "energy_above_the_lowest_kj_per_mol": 3.54}
{"conformer": "3", "shape": "C1-S2-C3-N4 -176°; S2-C3-N4-C5 -64°; S2-C3-N7-C8 56°; C3-N7-C9-N10 -166°", "energy_above_the_lowest_kj_per_mol": 3.96}
{"conformer": "4", "shape": "C1-S2-C3-N4 -61°; S2-C3-N4-C5 166°; S2-C3-N7-C8 53°; C3-N7-C9-N10 -172°", "energy_above_the_lowest_kj_per_mol": 5.33}
{"conformer": "5", "shape": "C1-S2-C3-N4 -104°; S2-C3-N4-C5 66°; S2-C3-N7-C8 38°; C3-N7-C9-N10 -173°", "energy_above_the_lowest_kj_per_mol": 7.43}

CS[C@](N)(c1nn[nH]n1)C(C)C

{"conformer": "1", "shape": "C1-S2-C3-N4 -171°; S2-C3-N4-H16 49°; S2-C3-C5-N6 -79°; S2-C3-C10-C11 -60°", "energy_above_the_lowest_kj_per_mol": 0.00}
{"conformer": "2", "shape": "C1-S2-C3-N4 58°; S2-C3-N4-H16 41°; S2-C3-C5-N6 97°; S2-C3-C10-C11 172°", "energy_above_the_lowest_kj_per_mol": 1.22}
{"conformer": "3", "shape": "C1-S2-C3-N4 -171°; S2-C3-N4-H16 47°; S2-C3-C5-N6 92°; S2-C3-C10-C11 178°", "energy_above_the_lowest_kj_per_mol": 1.43}
{"conformer": "4", "shape": "C1-S2-C3-N4 62°; S2-C3-N4-H16 42°; S2-C3-C5-N6 -74°; S2-C3-C10-C11 -66°", "energy_above_the_lowest_kj_per_mol": 2.58}
{"conformer": "5", "shape": "C1-S2-C3-N4 58°; S2-C3-N4-H16 73°; S2-C3-C5-N6 151°; S2-C3-C10-C11 61°", "energy_above_the_lowest_kj_per_mol": 9.05}